**Isomers, calculated (isolated molecules, 298.15 K)**

C9H18N2O (±0.5 kcal/mol)

{"isomer": "CC(C)[C@@H]1CNC[C@@H](C(N)=O)C1", "relative_enthalpy_kcal_per_mol": 0.0}
{"isomer": "CC(=O)N1CCN(C(C)C)CC1", "relative_enthalpy_kcal_per_mol": 13.1}

CH8SSi2 (±0.2 kcal/mol)

{"isomer": "[SiH3][SiH2]CS", "relative_enthalpy_kcal_per_mol": 29.0}
{"isomer": "[SiH3]C[SiH2]S", "relative_enthalpy_kcal_per_mol": 0.0}

C8H10ClOP (±0.5 kcal/mol)

{"isomer": "COc1ccc([P@@H]CCl)cc1", "relative_enthalpy_kcal_per_mol": 51.8}
{"isomer": "CP(C)c1c(O)cccc1Cl", "relative_enthalpy_kcal_per_mol": 32.0}
{"isomer": "ClCC[P@@H]Oc1ccccc1", "relative_enthalpy_kcal_per_mol": 35.7}
{"isomer": "CP(C)(=O)c1cccc(Cl)c1", "relative_enthalpy_kcal_per_mol": 0.0}
{"isomer": "CO[P@@H]Cc1ccc(Cl)cc1", "relative_enthalpy_kcal_per_mol": 38.1}